## Computed isomers of C12H15NO (isolated molecules, 298.15 K, ±1 kJ/mol)

{"isomer": "C=CO[C@H](N)/C=C\\Cc1ccccc1", "delta_h_relative_to_the_lowest_isomer_listed_kj_per_mol": 4.8}
{"isomer": "C=CO[C@H](N)/C=C/Cc1ccccc1", "delta_h_relative_to_the_lowest_isomer_listed_kj_per_mol": 0.0}